Conformers (calculated, isolated molecules, atoms numbered as in the SMILES, hydrogens last, ±0.4 kJ/mol)

**CS[C@H]1NCC[C@@H]1CN**

conformer: shape | energy above the lowest (kJ/mol)
1: C1-S2-C3-N4 62°; C6-C7-C8-N9 -177°; C7-C8-N9-H22 -178° | 0.00
2: C1-S2-C3-N4 168°; C6-C7-C8-N9 -46°; C7-C8-N9-H22 -176° | 1.03
3: C1-S2-C3-N4 69°; C6-C7-C8-N9 -169°; C7-C8-N9-H22 -174° | 3.92
4: C1-S2-C3-N4 69°; C6-C7-C8-N9 65°; C7-C8-N9-H22 176° | 4.16
5: C1-S2-C3-N4 -69°; C6-C7-C8-N9 166°; C7-C8-N9-H22 175° | 4.51

**CS[C@H]1NCC[C@H]1Cl**

conformer: shape; energy above the lowest (kJ/mol)
1: C1-S2-C3-N4 74°; 0.00
2: C1-S2-C3-N4 155°; 2.38
3: C1-S2-C3-N4 57°; 5.70
4: C1-S2-C3-N4 -168°; 7.95
5: C1-S2-C3-N4 -54°; 9.60

**CS[C@H]1NCC[C@H]1N**

conformer: shape | energy above the lowest (kJ/mol)
1: C1-S2-C3-N4 57°; C6-C7-N8-H19 59° | 0.00
2: C1-S2-C3-N4 158°; C6-C7-N8-H19 -59° | 1.79
3: C1-S2-C3-N4 73°; C6-C7-N8-H19 177° | 1.94
4: C1-S2-C3-N4 164°; C6-C7-N8-H19 173° | 2.25
5: C1-S2-C3-N4 -54°; C6-C7-N8-H19 161° | 2.46

**CS[C@H]1NCC[C@@H]1N**

1: C1-S2-C3-N4 -57°; C6-C7-N8-H19 -174° | 0.00
2: C1-S2-C3-N4 167°; C6-C7-N8-H19 -56° | 0.72
3: C1-S2-C3-N4 71°; C6-C7-N8-H19 -179° | 1.56
4: C1-S2-C3-N4 70°; C6-C7-N8-H19 -58° | 1.96
5: C1-S2-C3-N4 -60°; C6-C7-N8-H19 -64° | 3.93

**CS[C@H]1NCC[C@@H]1NC(=O)NC1(C)CC1**

1: C1-S2-C3-N4 166°; C6-C7-N8-C9 171°; C7-N8-C9-O10 -15°; N8-C9-N11-C12 18°; C9-N11-C12-C13 68° | 0.00
2: C1-S2-C3-N4 166°; C6-C7-N8-C9 171°; C7-N8-C9-O10 -18°; N8-C9-N11-C12 -26°; C9-N11-C12-C13 -66° | 1.20
3: C1-S2-C3-N4 164°; C6-C7-N8-C9 168°; C7-N8-C9-O10 -13°; N8-C9-N11-C12 169°; C9-N11-C12-C13 -68° | 5.38
4: C1-S2-C3-N4 -74°; C6-C7-N8-C9 137°; C7-N8-C9-O10 -15°; N8-C9-N11-C12 -28°; C9-N11-C12-C13 -66° | 10.48
5: C1-S2-C3-N4 -74°; C6-C7-N8-C9 138°; C7-N8-C9-O10 -18°; N8-C9-N11-C12 8°; C9-N11-C12-C13 74° | 11.55